Computed enthalpies of isomers (isolated molecules, 298.15 K):

C8H15N (±0.8 kJ/mol):

{"isomer": "C[C@H]1CCC=C[C@@H]1CN", "delta_h_relative_to_the_lowest_isomer_listed_kj_per_mol": 0.0}
{"isomer": "C[C@H]1CCC=C[C@H]1CN", "delta_h_relative_to_the_lowest_isomer_listed_kj_per_mol": 5.1}

C13H15N7O3S (±4 kJ/mol):

{"isomer": "CN1CO[C@H](O[C@@]2(/N=N/c3nccs3)NCOc3cncnc32)C1", "delta_h_relative_to_the_lowest_isomer_listed_kj_per_mol": 87.2}
{"isomer": "C[C@H]1C[C@](Oc2cc(N)nnn2)(S(C)(=O)=O)[C@H]2c3ncnnc3[C@@H]12", "delta_h_relative_to_the_lowest_isomer_listed_kj_per_mol": 200.7}
{"isomer": "NC(=O)CC[C@H]1c2ncnnc2[C@H](OCc2cnns2)[C@@H]1/C=N\\O", "delta_h_relative_to_the_lowest_isomer_listed_kj_per_mol": 138.9}
{"isomer": "CCOc1cc(CN)cc2nc(S(=O)(=O)Nc3c[nH]cn3)nnc12", "delta_h_relative_to_the_lowest_isomer_listed_kj_per_mol": 0.0}

C4H7NO2 (±0.7 kJ/mol):

{"isomer": "N/C=C(/O)CC=O", "delta_h_relative_to_the_lowest_isomer_listed_kj_per_mol": 17.6}
{"isomer": "N/C=C(\\O)CC=O", "delta_h_relative_to_the_lowest_isomer_listed_kj_per_mol": 0.0}

C14H19NO2S (±1.2 kJ/mol):

{"isomer": "O=S(=O)(Nc1ccccc1)[C@H]1C[C@H]2CCCC[C@@H]21", "delta_h_relative_to_the_lowest_isomer_listed_kj_per_mol": 21.3}
{"isomer": "O=S(=O)(Nc1ccccc1)[C@H]1C[C@@H]2CCCC[C@H]21", "delta_h_relative_to_the_lowest_isomer_listed_kj_per_mol": 27.4}
{"isomer": "O=S(=O)(Nc1ccccc1)[C@H]1C[C@@H]2CCCC[C@@H]21", "delta_h_relative_to_the_lowest_isomer_listed_kj_per_mol": 0.0}
{"isomer": "O=S(=O)(Nc1ccccc1)[C@H]1C[C@H]2CCCC[C@H]21", "delta_h_relative_to_the_lowest_isomer_listed_kj_per_mol": 7.6}

C13H17N5O3S (±1.3 kJ/mol):

{"isomer": "CO[C@]1(N)Cc2n[nH]nc2[C@@H](Sc2c[nH]c3c2CCOC3)O1", "delta_h_relative_to_the_lowest_isomer_listed_kj_per_mol": 0.0}
{"isomer": "CO[C@]1(N)Cc2n[nH]nc2[C@H](Sc2c[nH]c3c2CCOC3)O1", "delta_h_relative_to_the_lowest_isomer_listed_kj_per_mol": 2.5}

C6H10O4 (±0.8 kJ/mol):

{"isomer": "CO[C@H]1C[C@@H](C(=O)O)CO1", "delta_h_relative_to_the_lowest_isomer_listed_kj_per_mol": 1.5}
{"isomer": "CO[C@H]1C[C@H](C(=O)O)CO1", "delta_h_relative_to_the_lowest_isomer_listed_kj_per_mol": 0.0}

C11H18 (±0.9 kJ/mol):

{"isomer": "C#C[C@H]1CC[C@@H](C(C)(C)C)C1", "delta_h_relative_to_the_lowest_isomer_listed_kj_per_mol": 0.0}
{"isomer": "C#C[C@H]1CC[C@H](C(C)(C)C)C1", "delta_h_relative_to_the_lowest_isomer_listed_kj_per_mol": 0.9}

C12H14O2 (±1 kJ/mol):

{"isomer": "O=C[C@H]1C[C@@H](Cc2ccccc2)CO1", "delta_h_relative_to_the_lowest_isomer_listed_kj_per_mol": 0.0}
{"isomer": "O=C[C@H]1C[C@H](Cc2ccccc2)CO1", "delta_h_relative_to_the_lowest_isomer_listed_kj_per_mol": 1.7}